## Bond dissociation enthalpies (computed, isolated molecules, 298.15 K, machine-learned potential, ±2 kJ/mol)

### FC(F)(F)C1CCCC(C2CC2)C1

| bond | radicals formed | bond dissociation enthalpy (kJ/mol) |
| --- | --- | --- |
| C-F | [F] + F[C](F)C1CCCC(C2CC2)C1 | 536 |
| C-H | FC(F)(F)C1CCCC(C2[CH]C2)C1 + [H] | 456 |
| C-H | FC(F)(F)C1CCCC([C]2CC2)C1 + [H] | 446 |
| C-C | F[C](F)F + [CH]1CCCC(C2CC2)C1 | 423 |
| C-H | FC(F)(F)C1[CH]C(C2CC2)CCC1 + [H] | 420 |
| C-H | FC(F)(F)C1[CH]CCC(C2CC2)C1 + [H] | 419 |
| C-H | FC(F)(F)C1CC[CH]C(C2CC2)C1 + [H] | 417 |
| C-H | FC(F)(F)[C]1CCCC(C2CC2)C1 + [H] | 416 |
| C-H | FC(F)(F)C1C[CH]CC(C2CC2)C1 + [H] | 415 |
| C-C | FC(F)(F)C1C[CH]CCC1 + [CH]1CC1 | 413 |
| C-H | FC(F)(F)C1CCC[C](C2CC2)C1 + [H] | 403 |

### C=CC=NC[N+](=O)[O-]

| bond | radicals formed | bond dissociation enthalpy (kJ/mol) |
| --- | --- | --- |
| C-H | [CH]=CC=NC[N+](=O)[O-] + [H] | 469 |
| C-C | [CH]=C + [CH]=NC[N+](=O)[O-] | 444 |
| C-H | C=[C]C=NC[N+](=O)[O-] + [H] | 441 |
| C-H | C=C[C]=NC[N+](=O)[O-] + [H] | 415 |
| C-H | C=CC=N[CH][N+](=O)[O-] + [H] | 343 |
| C-N | C=CC=[N] + [CH2][N+](=O)[O-] | 313 |
| C-N | [CH2]N=CC=C + O=[N+][O-] | 175 |

### Cc1ncccc1S(C)(=O)=O

| bond | radicals formed | bond dissociation enthalpy (kJ/mol) |
| --- | --- | --- |
| C-H | Cc1nc[c]cc1S(C)(=O)=O + [H] | 477 |
| C-H | Cc1ncc[c]c1S(C)(=O)=O + [H] | 475 |
| C-H | Cc1n[c]ccc1S(C)(=O)=O + [H] | 449 |
| C-H | [CH2]S(=O)(=O)c1cccnc1C + [H] | 435 |
| C-C | [CH3] + CS(=O)(=O)c1[c]nccc1 | 419 |
| C-H | [CH2]c1ncccc1S(C)(=O)=O + [H] | 380 |
| C-S | Cc1[c]cccn1 + C[S](=O)=O | 338 |
| C-S | Cc1ncccc1[S](=O)=O + [CH3] | 300 |

### OCc1ccncc1

| bond | radicals formed | bond dissociation enthalpy (kJ/mol) |
| --- | --- | --- |
| C-H | OCc1[c]cncc1 + [H] | 473 |
| C-H | OCc1c[c]ncc1 + [H] | 449 |
| O-H | [O]Cc1ccncc1 + [H] | 440 |
| C-C | [CH2]O + [c]1ccncc1 | 412 |
| C-H | O[CH]c1ccncc1 + [H] | 346 |
| C-O | [OH] + [CH2]c1ccncc1 | 343 |

### CC(C)(C)c1cccc(Cc2cccs2)c1

| bond | radicals formed | bond dissociation enthalpy (kJ/mol) |
| --- | --- | --- |
| C-H | CC(C)(C)c1cccc(Cc2cc[c]s2)c1 + [H] | 491 |
| C-H | CC(C)(C)c1cccc(Cc2[c]ccs2)c1 + [H] | 482 |
| C-H | CC(C)(C)c1cccc(Cc2c[c]cs2)c1 + [H] | 482 |
| C-H | CC(C)(C)c1cc[c]c(Cc2cccs2)c1 + [H] | 473 |
| C-H | CC(C)(C)c1c[c]cc(Cc2cccs2)c1 + [H] | 470 |
| C-H | CC(C)(C)c1[c]c(Cc2cccs2)ccc1 + [H] | 467 |
| C-H | CC(C)(C)c1[c]ccc(Cc2cccs2)c1 + [H] | 467 |
| C-H | [CH2]C(C)(C)c1cccc(Cc2cccs2)c1 + [H] | 428 |
| C-C | C[C](C)C + [c]1cccc(Cc2cccs2)c1 | 412 |
| C-C | [CH2]c1cccc(C(C)(C)C)c1 + [c]1cccs1 | 401 |
| C-C | CC(C)(C)c1c[c]ccc1 + [CH2]c1cccs1 | 368 |
| C-H | CC(C)(C)c1cccc([CH]c2cccs2)c1 + [H] | 336 |
| C-C | [CH3] + C[C](C)c1cccc(Cc2cccs2)c1 | 319 |

### COC(=O)CC(=O)OC(C)Cc1ccc(F)cc1

| bond | radicals formed | bond dissociation enthalpy (kJ/mol) |
| --- | --- | --- |
| C-F | COC(=O)CC(=O)OC(C)Cc1cc[c]cc1 + [F] | 530 |
| C-H | COC(=O)CC(=O)OC(C)Cc1c[c]c(F)cc1 + [H] | 480 |
| C-H | COC(=O)CC(=O)OC(C)Cc1[c]cc(F)cc1 + [H] | 472 |
| C-C | [CH2]C(C)OC(=O)CC(=O)OC + Fc1cc[c]cc1 | 443 |
| C-H | [CH2]C(Cc1ccc(F)cc1)OC(=O)CC(=O)OC + [H] | 432 |
| C-O | COC(=O)C[C]=O + CC([O])Cc1ccc(F)cc1 | 429 |
| C-O | C[O] + CC(Cc1ccc(F)cc1)OC(=O)C[C]=O | 422 |
| C-H | [CH2]OC(=O)CC(=O)OC(C)Cc1ccc(F)cc1 + [H] | 418 |
| C-H | COC(=O)CC(=O)O[C](C)Cc1ccc(F)cc1 + [H] | 414 |
| C-H | COC(=O)[CH]C(=O)OC(C)Cc1ccc(F)cc1 + [H] | 406 |
| C-O | COC(=O)CC([O])=O + C[CH]Cc1ccc(F)cc1 | 392 |
| C-C | COC(=O)CC(=O)O[CH]Cc1ccc(F)cc1 + [CH3] | 386 |
| C-H | COC(=O)CC(=O)OC(C)[CH]c1ccc(F)cc1 + [H] | 379 |
| C-O | [CH3] + CC(Cc1ccc(F)cc1)OC(=O)CC([O])=O | 370 |
| C-C | CO[C]=O + [CH2]C(=O)OC(C)Cc1ccc(F)cc1 | 368 |
| C-C | [CH2]C(=O)OC + CC(Cc1ccc(F)cc1)O[C]=O | 367 |
| C-C | C[CH]OC(=O)CC(=O)OC + [CH2]c1ccc(F)cc1 | 330 |

### CC(C)(C)c1cc(CN)ccn1

| bond | radicals formed | bond dissociation enthalpy (kJ/mol) |
| --- | --- | --- |
| C-H | CC(C)(C)c1cc(CN)[c]cn1 + [H] | 474 |
| C-H | CC(C)(C)c1[c]c(CN)ccn1 + [H] | 467 |
| C-H | CC(C)(C)c1cc(CN)c[c]n1 + [H] | 445 |
| C-H | [CH2]C(C)(C)c1cc(CN)ccn1 + [H] | 428 |
| N-H | CC(C)(C)c1cc(C[NH])ccn1 + [H] | 418 |
| C-C | C[C](C)C + NCc1c[c]ncc1 | 401 |
| C-C | CC(C)(C)c1c[c]ccn1 + [CH2]N | 397 |
| C-H | CC(C)(C)c1cc([CH]N)ccn1 + [H] | 332 |
| C-C | [CH3] + C[C](C)c1cc(CN)ccn1 | 318 |
| C-N | [CH2]c1ccnc(C(C)(C)C)c1 + [NH2] | 310 |

### CCOC1(C(N)=O)CCCCCN1

| bond | radicals formed | bond dissociation enthalpy (kJ/mol) |
| --- | --- | --- |
| N-H | CCOC1(C([NH])=O)CCCCCN1 + [H] | 473 |
| C-H | [CH2]COC1(C(N)=O)CCCCCN1 + [H] | 426 |
| C-N | CCOC1([C]=O)CCCCCN1 + [NH2] | 418 |
| C-H | CCOC1(C(N)=O)CC[CH]CCN1 + [H] | 407 |
| C-H | CCOC1(C(N)=O)CCC[CH]CN1 + [H] | 403 |
| C-H | CCOC1(C(N)=O)C[CH]CCCN1 + [H] | 399 |
| N-H | CCOC1(C(N)=O)CCCCC[N]1 + [H] | 398 |
| C-H | CCOC1(C(N)=O)[CH]CCCCN1 + [H] | 395 |
| C-H | CCOC1(C(N)=O)CCCC[CH]N1 + [H] | 389 |
| C-H | C[CH]OC1(C(N)=O)CCCCCN1 + [H] | 386 |
| C-C | [CH3] + [CH2]OC1(C(N)=O)CCCCCN1 | 366 |
| C-O | [CH2]C + NC(=O)C1([O])CCCCCN1 | 347 |
| C-C | CCO[C]1CCCCCN1 + N[C]=O | 342 |
| C-O | CC[O] + NC(=O)[C]1CCCCCN1 | 293 |